Conformers, calculated (isolated molecules, atoms numbered as in the SMILES, hydrogens last, machine-learned potential, ±0.4 kJ/mol):

**CC(=O)c1nc(C2CC2)cc([N+](=O)[O-])n1**

conformer: shape | energy above the lowest (kJ/mol)
- 1: C1-C2-C4-N5 -176°; N5-C6-C7-C8 34°; C10-C11-N12-O13 -178° | 0.00
- 2: C1-C2-C4-N5 -9°; N5-C6-C7-C8 33°; C10-C11-N12-O13 171° | 5.82
- 3: C1-C2-C4-N5 180°; N5-C6-C7-C8 -146°; C10-C11-N12-O13 179° | 8.51
- 4: C1-C2-C4-N5 1°; N5-C6-C7-C8 145°; C10-C11-N12-O13 179° | 12.10

**C=CC[C@@H]1C=CCC[C@@H]1[S@](C)=O**

- 1: C1-C2-C3-C4 -113°; C2-C3-C4-C5 -59°; C8-C9-S10-C11 174° | 0.00
- 2: C1-C2-C3-C4 125°; C2-C3-C4-C5 62°; C8-C9-S10-C11 168° | 2.10
- 3: C1-C2-C3-C4 116°; C2-C3-C4-C5 -63°; C8-C9-S10-C11 78° | 2.15
- 4: C1-C2-C3-C4 -112°; C2-C3-C4-C5 -57°; C8-C9-S10-C11 79° | 2.92
- 5: C1-C2-C3-C4 120°; C2-C3-C4-C5 -64°; C8-C9-S10-C11 140° | 4.80

**C=CC[C@@H]1C=CCC[C@H]1[S@](C)=O**

- 1: C1-C2-C3-C4 -123°; C2-C3-C4-C5 -172°; C8-C9-S10-C11 -72° | 0.00
- 2: C1-C2-C3-C4 118°; C2-C3-C4-C5 63°; C8-C9-S10-C11 56° | 2.31
- 3: C1-C2-C3-C4 118°; C2-C3-C4-C5 -63°; C8-C9-S10-C11 -70° | 2.97
- 4: C1-C2-C3-C4 116°; C2-C3-C4-C5 -69°; C8-C9-S10-C11 -81° | 3.46
- 5: C1-C2-C3-C4 117°; C2-C3-C4-C5 -68°; C8-C9-S10-C11 53° | 3.85